# Vibrations (computed, isolated molecules, harmonic)

## O=C(Oc1ncns1)[C@H]1C[C@@H]2CCCC[C@@H]2S1, C11H14N2O2S2

Harmonic vibrations (cm^-1): 27, 30, 46, 98, 109, 130, 156, 184, 233, 276, 285, 325, 334, 355, 376, 422, 470, 496, 564, 574, 618, 625, 636, 653, 702, 708, 770, 780, 792, 803, 848, 871, 884, 893, 922, 929, 961, 976, 989, 1016, 1062, 1071, 1087, 1110, 1115, 1160, 1171, 1172, 1216, 1222, 1235, 1257, 1262, 1276, 1305, 1312, 1319, 1329, 1348, 1356, 1375, 1391, 1394, 1400, 1410, 1439, 1485, 1488, 1494, 1498, 1505, 1554, 1807, 3016, 3022, 3025, 3031, 3041, 3056, 3061, 3075, 3076, 3082, 3091, 3093, 3113, 3231
Zero-point energy: 649.0 kJ/mol
Entropy at 298.15 K (vibrations below 60 cm^-1 counted as 60): 512.2 J/(mol K)
Rotational constants (GHz): 1.325, 0.168, 0.163

## C=C(C)[C@H](O)/C=C/CC#N, C8H11NO

Harmonic vibrations (cm^-1): 38, 51, 76, 121, 161, 193, 211, 251, 286, 322, 358, 359, 375, 495, 559, 610, 709, 738, 794, 853, 874, 930, 959, 971, 1002, 1009, 1039, 1057, 1074, 1135, 1215, 1241, 1290, 1322, 1331, 1341, 1364, 1412, 1416, 1458, 1474, 1484, 1503, 1702, 1732, 2302, 3002, 3041, 3050, 3086, 3106, 3134, 3142, 3161, 3196, 3231, 3841
Zero-point energy: 455.7 kJ/mol
Entropy at 298.15 K (vibrations below 60 cm^-1 counted as 60): 440.7 J/(mol K)
Rotational constants (GHz): 2.204, 0.690, 0.610

## CP(C)[C@H]1CC[C@@H](Oc2ccccc2)C1=O, C13H17O2P

Harmonic vibrations (cm^-1): 32, 49, 55, 90, 122, 157, 162, 195, 204, 212, 228, 252, 259, 303, 323, 337, 420, 422, 474, 517, 542, 578, 608, 625, 683, 687, 705, 728, 766, 773, 824, 832, 841, 854, 872, 893, 910, 927, 940, 965, 973, 982, 999, 1015, 1026, 1049, 1050, 1095, 1108, 1145, 1170, 1179, 1199, 1200, 1214, 1269, 1279, 1308, 1318, 1328, 1333, 1342, 1346, 1363, 1372, 1460, 1469, 1478, 1482, 1483, 1492, 1504, 1533, 1639, 1650, 1777, 3028, 3034, 3047, 3050, 3062, 3082, 3114, 3120, 3121, 3126, 3130, 3133, 3184, 3191, 3203, 3211, 3223
Zero-point energy: 718.1 kJ/mol
Entropy at 298.15 K (vibrations below 60 cm^-1 counted as 60): 524.2 J/(mol K)
Rotational constants (GHz): 0.795, 0.331, 0.299

## CC[C@](CC[C@H]1CCCOC1)(c1nnco1)S(N)(=O)=O, C12H21N3O4S

Harmonic vibrations (cm^-1): 25, 32, 52, 61, 84, 101, 105, 127, 143, 177, 196, 214, 224, 232, 247, 251, 286, 304, 312, 330, 341, 356, 390, 422, 436, 460, 476, 499, 524, 569, 584, 622, 639, 656, 722, 746, 787, 824, 852, 857, 869, 892, 908, 933, 937, 956, 968, 977, 998, 1002, 1016, 1031, 1059, 1086, 1087, 1112, 1120, 1128, 1136, 1145, 1157, 1167, 1180, 1198, 1208, 1232, 1254, 1259, 1298, 1311, 1321, 1329, 1341, 1350, 1368, 1374, 1377, 1384, 1392, 1405, 1408, 1418, 1423, 1428, 1476, 1484, 1489, 1494, 1499, 1504, 1505, 1513, 1520, 1558, 1588, 1598, 2953, 2974, 3006, 3010, 3025, 3038, 3038, 3054, 3062, 3073, 3084, 3088, 3102, 3109, 3109, 3111, 3126, 3143, 3298, 3540, 3658
Zero-point energy: 903.4 kJ/mol
Entropy at 298.15 K (vibrations below 60 cm^-1 counted as 60): 605.2 J/(mol K)
Rotational constants (GHz): 0.505, 0.185, 0.169

## CC(C)COC(=O)NCS(C)(=O)=O, C7H15NO4S

Harmonic vibrations (cm^-1): 26, 30, 44, 69, 88, 93, 186, 202, 215, 222, 240, 264, 275, 303, 324, 351, 383, 425, 454, 461, 504, 522, 609, 691, 699, 786, 792, 841, 879, 931, 935, 964, 969, 977, 988, 1025, 1061, 1164, 1173, 1198, 1207, 1210, 1246, 1286, 1321, 1334, 1345, 1358, 1380, 1383, 1409, 1416, 1431, 1443, 1452, 1460, 1489, 1497, 1503, 1512, 1520, 1556, 1782, 3030, 3032, 3044, 3066, 3073, 3083, 3103, 3108, 3120, 3122, 3135, 3160, 3171, 3184, 3644
Zero-point energy: 609.9 kJ/mol
Entropy at 298.15 K (vibrations below 60 cm^-1 counted as 60): 518.6 J/(mol K)
Rotational constants (GHz): 1.440, 0.330, 0.314